**Electron affinities of radicals (computed, gas phase, 298.15 K, machine-learned potential, ±2 kJ/mol)**

radical               anion                  electron affinity (kJ/mol)
NC[C](C(=O)O)C(=O)O   NC[C-](C(=O)O)C(=O)O   292
C=C[C](C(=O)O)C(=O)O  C=C[C-](C(=O)O)C(=O)O  298
O=C(O)CC(=O)O[S]      O=C(O)CC(=O)O[S-]      313
CS[C](C(=O)O)C(=O)O   CS[C-](C(=O)O)C(=O)O   318
O=C(O)[C](Cl)C(=O)O   O=C(O)[C-](Cl)C(=O)O   330
O=C(O)[CH]C(=O)OS     O=C(O)[CH-]C(=O)OS     332
O=C(O)[CH]C(=O)OF     O=C(O)[CH-]C(=O)OF     362
CSC(C([O])=O)C(=O)O   CSC(C(=O)[O-])C(=O)O   363
[O]C(=O)CC(=O)OS      O=C([O-])CC(=O)OS      389
N#C[C](C(=O)O)C(=O)O  N#C[C-](C(=O)O)C(=O)O  397
[O]C(=O)CC(=O)OF      O=C([O-])CC(=O)OF      405
N#COC(=O)[CH]C(=O)O   N#COC(=O)[CH-]C(=O)O   409
NCC(C([O])=O)C(=O)O   NCC(C(=O)[O-])C(=O)O   431
N#COC(=O)CC([O])=O    N#COC(=O)CC(=O)[O-]    435
C=CC(C([O])=O)C(=O)O  C=CC(C(=O)[O-])C(=O)O  445
[O]C(=O)C(Cl)C(=O)O   O=C([O-])C(Cl)C(=O)O   470
N#CC(C([O])=O)C(=O)O  N#CC(C(=O)[O-])C(=O)O  502